Isomers of C15H13ClFN (computed, isolated molecules, 298.15 K, ±1.2 kJ/mol)

| isomer | enthalpy above the lowest of these (kJ/mol) |
| --- | --- |
| C/N=C(\Cc1ccc(Cl)cc1)c1ccc(F)cc1 | 0 |
| C/N=C(/Cc1ccc(Cl)cc1)c1ccc(F)cc1 | 2 |